## Reaction thermochemistry (calculated, isolated molecules, 298.15 K, ±0.7 kcal/mol)

reaction	ΔH (kcal/mol)	Gibbs energy of reaction (kcal/mol)
CCc1cc(N)oc1C(C)(C)C + chlorine, ClCl -> CCc1c(C(C)(C)C)oc(N)c1Cl + hydrogen chloride, Cl	-28.9	-28.4
CCc1cc(S(C)(=O)=O)oc1F + methane, C -> ethane, CC + Cc1cc(S(C)(=O)=O)oc1F	2.5	1.5
CCc1ccoc1C(F)(F)F + chlorine, ClCl -> CCc1cc(Cl)oc1C(F)(F)F + hydrogen chloride, Cl	-26.0	-25.6
CCc1coc(S)c1 + methane, C -> ethane, CC + Cc1coc(S)c1	2.4	1.6
CCc1oc(C(=O)O)cc1N + chlorine, ClCl -> CCc1oc(C(=O)O)c(Cl)c1N + hydrogen chloride, Cl	-26.2	-25.7
CCc1oc(C2CC2)cc1C(F)(F)F + chlorine, ClCl -> CCc1oc(C2CC2)c(Cl)c1C(F)(F)F + hydrogen chloride, Cl	-24.4	-23.8
CCc1oc(C=O)cc1C + chlorine, ClCl -> CCc1oc(C=O)c(Cl)c1C + hydrogen chloride, Cl	-26.7	-26.2
CCc1oc(Cl)cc1C(F)(F)F + chlorine, ClCl -> CC(Cl)c1oc(Cl)cc1C(F)(F)F + hydrogen chloride, Cl	-27.3	-26.4